Conformers of C#C[C@@H]1[C@H](NN)[C@@H](S)[C@@]1(F)COCOC(F)(F)F (computed, isolated molecules, atoms numbered as in the SMILES, hydrogens last, ±0.004 eV)

conformer  shape                                                                                            relative energy (eV)
1          C3-C4-N5-N6 72°; C4-N5-N6-H23 -87°; C4-C7-S8-H26 -159°; C7-C9-C11-O12 59°; C9-C11-O12-C13 -155°  0.000
2          C3-C4-N5-N6 68°; C4-N5-N6-H23 80°; C4-C7-S8-H26 53°; C7-C9-C11-O12 60°; C9-C11-O12-C13 -176°     0.017
3          C3-C4-N5-N6 71°; C4-N5-N6-H23 155°; C4-C7-S8-H26 -59°; C7-C9-C11-O12 162°; C9-C11-O12-C13 173°   0.045
4          C3-C4-N5-N6 67°; C4-N5-N6-H23 81°; C4-C7-S8-H26 -175°; C7-C9-C11-O12 164°; C9-C11-O12-C13 95°    0.060
5          C3-C4-N5-N6 66°; C4-N5-N6-H23 81°; C4-C7-S8-H26 164°; C7-C9-C11-O12 -74°; C9-C11-O12-C13 -154°   0.113